**Enthalpies of isomers, computed (gas phase, 298.15 K)**

C6H8O3 (±0.4 kcal/mol)

isomer: ΔH relative to the lowest isomer listed (kcal/mol)
C#CCOC(=O)CCO: 0.0
C#CCC(=O)OCCO: 0.3
C#CCC(=O)OCOC: 7.9

C9H14N2OS (±0.6 kcal/mol)

CC(=O)Nc1cc(C(C)(C)C)sn1: 0.0
O[C@@H]([C@H]1CCCCS1)n1cccn1: 27.5
OCC[C@@H]1CCCCc2snnc21: 34.1
Cc1ccc(S)c(NN)c1CCO: 40.3

C10H10O3 (±0.2 kcal/mol)

O=C(O)/C=C(\O)Cc1ccccc1: 0.0
O=C(O)/C=C(/O)Cc1ccccc1: 8.4

C13H15N3OS (±0.3 kcal/mol)

C#C[C@@H]1CCC[C@H]1/C(=N\c1cncnc1O)SC: 0.0
C#C[C@@H]1CCC[C@@H]1/C(=N\c1cncnc1O)SC: 1.7
C#C[C@@H]1CCC[C@H]1/C(=N/c1cncnc1O)SC: 1.9
C#C[C@@H]1CCC[C@@H]1/C(=N/c1cncnc1O)SC: 2.8